**Enthalpies of isomers, calculated (isolated molecules, 298.15 K)**

C10H19F (±0.2 kcal/mol)

isomer	relative enthalpy (kcal/mol)
CC(C)[C@H]1C[C@@H](C)CC[C@@H]1F	0.0
CC(C)[C@H]1C[C@@H](C)CC[C@H]1F	0.1
CC(C)[C@H]1C[C@H](C)CC[C@@H]1F	1.6
CC(C)[C@H]1C[C@H](C)CC[C@H]1F	3.1

C10H13NO2 (±0.6 kcal/mol)

isomer	relative enthalpy (kcal/mol)
CC(C)(C)c1ccc(C(=O)O)cn1	0.0
CC(C)(C)c1cc(C(=O)O)ccn1	0.9
COC(=O)c1cccc(CCN)c1	13.4
CC(=O)Oc1ccncc1C(C)C	13.5
N[C@H](O)CC(=O)Cc1ccccc1	15.9
C[C@H](O)C(=O)Cc1ccc(N)cc1	16.1
Cc1ccc(C[C@](N)(O)C=O)cc1	17.9
CCC(=N)OCOc1ccccc1	31.3
C=CC[C@H](O)[C@H](O)c1ccncc1	38.1
COCC[C@H](C=O)c1ccncc1	42.4
CC(=O)Cc1cc(C2CCC2)on1	66.1
C#C[C@]12N[C@H]1[C@@H](CO)C[C@H]2C(C)=O	82.8

C10H10FNO2S (±0.2 kcal/mol)

isomer	relative enthalpy (kcal/mol)
C[S@](=O)CC(=O)/N=C/c1ccc(F)cc1	0.0
C[S@](=O)CC(=O)/N=C\c1ccc(F)cc1	4.9

C11H8F3N3O (±0.8 kcal/mol)

isomer	relative enthalpy (kcal/mol)
Nc1nc(=O)[nH]cc1-c1ccc(C(F)(F)F)cc1	0.0
N#Cc1ccc(C[C@](N)(C#N)OC(F)(F)F)cc1	33.4
N#Cc1ccc([C@](N)(C#N)COC(F)(F)F)cc1	34.7

C14H16O (±0.2 kcal/mol)

isomer	relative enthalpy (kcal/mol)
C=C[C@H]1CCC(=O)[C@@H](c2ccccc2)C1	0.0
C=C[C@H]1CCC(=O)[C@H](c2ccccc2)C1	0.2

C11H15NOS (±0.6 kcal/mol)

isomer	relative enthalpy (kcal/mol)
CC(C)[C@H](S)NC(=O)c1ccccc1	0.0
NCCSC(=O)CCc1ccccc1	10.1
CN(CC1CC1)C(=O)Cc1cccs1	35.3
COc1ccc(CN(C)/C=C/S)cc1	45.7
C=C[C@H](N/C=C\CCO)c1cccs1	52.7

C6H6O5 (±0.2 kcal/mol)

isomer	relative enthalpy (kcal/mol)
O=CCOC(=O)/C=C/C(=O)O	0.0
O=CCOC(=O)/C=C\C(=O)O	3.1

C14H17N3O5 (±0.3 kcal/mol)

isomer	relative enthalpy (kcal/mol)
C[C@]1(C(=O)[C@H](CCO)CC(=O)c2ccc(C(N)=O)nn2)CO1	0.0
C[C@]1(C(=O)[C@@H](CCO)CC(=O)c2ccc(C(N)=O)nn2)CO1	4.1